Conformers (calculated, isolated molecules, atoms numbered as in the SMILES, hydrogens last, machine-learned potential, ±0.4 kJ/mol):

CC[C@@H](C)n1cnc(CO)c1

| conformer | shape | energy above the lowest (kJ/mol) |
| --- | --- | --- |
| 1 | C1-C2-C3-C4 179°; C2-C3-N5-C6 114°; N7-C8-C9-O10 50°; C8-C9-O10-H24 -41° | 0.0 |
| 2 | C1-C2-C3-C4 178°; C2-C3-N5-C6 -65°; N7-C8-C9-O10 51°; C8-C9-O10-H24 -42° | 2.9 |
| 3 | C1-C2-C3-C4 64°; C2-C3-N5-C6 115°; N7-C8-C9-O10 -49°; C8-C9-O10-H24 40° | 4.8 |
| 4 | C1-C2-C3-C4 64°; C2-C3-N5-C6 117°; N7-C8-C9-O10 50°; C8-C9-O10-H24 -41° | 4.8 |
| 5 | C1-C2-C3-C4 -63°; C2-C3-N5-C6 88°; N7-C8-C9-O10 -50°; C8-C9-O10-H24 41° | 6.7 |

CC[C@@H](C)n1nc2ccc(/N=C/C(=O)c3nnco3)cc2n1

| conformer | shape | energy above the lowest (kJ/mol) |
| --- | --- | --- |
| 1 | C1-C2-C3-C4 -180°; C2-C3-N5-N6 116°; C9-C10-N11-C12 143°; N11-C12-C13-O14 4°; C12-C13-C15-N16 1° | 0.0 |
| 2 | C1-C2-C3-C4 180°; C2-C3-N5-N6 -64°; C9-C10-N11-C12 141°; N11-C12-C13-O14 155°; C12-C13-C15-N16 -30° | 1.9 |

CC[C@@H](C)n1nc2ccc(/N=C\C(=O)c3nnco3)cc2n1

| conformer | shape | energy above the lowest (kJ/mol) |
| --- | --- | --- |
| 1 | C1-C2-C3-C4 -180°; C2-C3-N5-N6 116°; C9-C10-N11-C12 128°; N11-C12-C13-O14 130°; C12-C13-C15-N16 -18° | 0.0 |
| 2 | C1-C2-C3-C4 180°; C2-C3-N5-N6 119°; C9-C10-N11-C12 50°; N11-C12-C13-O14 -131°; C12-C13-C15-N16 18° | 5.1 |
| 3 | C1-C2-C3-C4 -180°; C2-C3-N5-N6 123°; C9-C10-N11-C12 -124°; N11-C12-C13-O14 56°; C12-C13-C15-N16 4° | 8.2 |
| 4 | C1-C2-C3-C4 -179°; C2-C3-N5-N6 114°; C9-C10-N11-C12 -127°; N11-C12-C13-O14 57°; C12-C13-C15-N16 5° | 8.2 |
| 5 | C1-C2-C3-C4 -180°; C2-C3-N5-N6 -61°; C9-C10-N11-C12 -125°; N11-C12-C13-O14 48°; C12-C13-C15-N16 3° | 8.3 |

CC[C@@H](C)n1ncnn1

| conformer | shape | energy above the lowest (kJ/mol) |
| --- | --- | --- |
| 1 | C1-C2-C3-C4 179°; C2-C3-N5-N6 -61° | 0.0 |
| 2 | C1-C2-C3-C4 65°; C2-C3-N5-N6 -64° | 4.3 |
| 3 | C1-C2-C3-C4 -59°; C2-C3-N5-N6 71° | 5.9 |
| 4 | C1-C2-C3-C4 -58°; C2-C3-N5-N6 -88° | 6.6 |